Calculated bond dissociation enthalpies (gas phase, 298.15 K, ±0.5 kcal/mol)

NCc1cnncc1F

| bond | radicals formed | bond dissociation enthalpy (kcal/mol) |
| --- | --- | --- |
| C-N | amino radical, [NH2] + [CH2]c1cnncc1F | 73.7 |
| C-C | [CH2]N + Fc1[c]cnnc1 | 97.4 |
| C-F | NCc1[c]cnnc1 + fluorine atom, [F] | 123.9 |
| N-H | [NH]Cc1cnncc1F + hydrogen atom, [H] | 100.2 |
| C-H | N[CH]c1cnncc1F + hydrogen atom, [H] | 78.6 |
| C-H | NCc1[c]nncc1F + hydrogen atom, [H] | 109.0 |
| C-H | NCc1cnn[c]c1F + hydrogen atom, [H] | 109.5 |

COc1cn[nH]c1

| bond | radicals formed | bond dissociation enthalpy (kcal/mol) |
| --- | --- | --- |
| C-O | methyl radical, [CH3] + [O]c1cn[nH]c1 | 60.4 |
| C-O | methoxy radical, C[O] + [c]1cn[nH]c1 | 103.9 |
| C-H | [CH2]Oc1cn[nH]c1 + hydrogen atom, [H] | 97.6 |
| C-H | COc1[c]n[nH]c1 + hydrogen atom, [H] | 117.8 |
| N-H | COC1=C[N]N=C1 + hydrogen atom, [H] | 97.6 |
| C-H | COc1[c][nH]nc1 + hydrogen atom, [H] | 120.1 |

CCOC1CCSCC1

| bond | radicals formed | bond dissociation enthalpy (kcal/mol) |
| --- | --- | --- |
| C-C | methyl radical, [CH3] + [CH2]OC1CCSCC1 | 86.7 |
| C-O | ethyl radical, [CH2]C + [O]C1CCSCC1 | 86.4 |
| C-O | CC[O] + [CH]1CCSCC1 | 86.8 |
| C-H | [CH2]COC1CCSCC1 + hydrogen atom, [H] | 102.6 |
| C-H | C[CH]OC1CCSCC1 + hydrogen atom, [H] | 94.6 |
| C-H | CCO[C]1CCSCC1 + hydrogen atom, [H] | 95.3 |
| C-H | CCOC1[CH]CSCC1 + hydrogen atom, [H] | 98.4 |
| C-H | CCOC1C[CH]SCC1 + hydrogen atom, [H] | 93.3 |